Electron affinities of radicals, calculated (isolated molecules, 298.15 K, from a machine-learned potential, ±0.5 kcal/mol):

{"radical": "CC(=O)CPC[NH]", "anion": "CC(=O)CPC[NH-]", "electron_affinity_kcal_per_mol": 32.7}
{"radical": "CC(=O)[CH]CPC=O", "anion": "CC(=O)[CH-]CPC=O", "electron_affinity_kcal_per_mol": 49.2}
{"radical": "CC(=O)[CH]PCN", "anion": "CC(=O)[CH-]PCN", "electron_affinity_kcal_per_mol": 49.3}
{"radical": "[CH2]C(=O)CPCC1CO1", "anion": "[CH2-]C(=O)CPCC1CO1", "electron_affinity_kcal_per_mol": 51.1}
{"radical": "[CH2]C(=O)CPCN", "anion": "[CH2-]C(=O)CPCN", "electron_affinity_kcal_per_mol": 51.9}
{"radical": "CC(=O)[CH]PCC1CO1", "anion": "CC(=O)[CH-]PCC1CO1", "electron_affinity_kcal_per_mol": 53.9}
{"radical": "[CH2]C(=O)CCPOc1ccccc1", "anion": "[CH2-]C(=O)CCPOc1ccccc1", "electron_affinity_kcal_per_mol": 54.0}
{"radical": "[CH2]C(=O)CCPC=O", "anion": "[CH2-]C(=O)CCPC=O", "electron_affinity_kcal_per_mol": 54.0}
{"radical": "CC(=O)[CH]CPOc1ccccc1", "anion": "CC(=O)[CH-]CPOc1ccccc1", "electron_affinity_kcal_per_mol": 54.5}